Computed geometry (gas phase, Å, at the energy minimum)

**CC[C@H]1CC[C@]2(OC)CC[C@@H](C(C)(C)C)C[C@@H]2C1, C17H32O**

50
CC[C@H]1CC[C@]2(OC)CC[C@@H](C(C)(C)C)C[C@@H]2C1
C -1.218 1.676 4.397
C -0.436 0.391 4.161
C 0.108 0.239 2.743
C 1.015 -0.986 2.648
C 1.545 -1.194 1.235
C 0.414 -1.325 0.214
O -0.447 -2.425 0.551
C 0.159 -3.692 0.657
C 0.946 -1.506 -1.208
C 1.558 -0.242 -1.818
C 0.675 1.012 -1.731
C -0.360 1.173 -2.884
C -1.164 -0.085 -3.223
C -1.343 2.299 -2.560
C 0.408 1.581 -4.146
C 0.152 1.140 -0.293
C -0.515 -0.109 0.281
C -1.014 0.125 1.711
H -1.531 1.757 5.437
H -2.113 1.721 3.779
H -0.607 2.549 4.163
H 0.404 0.349 4.860
H -1.068 -0.474 4.385
H 0.710 1.128 2.520
H 0.442 -1.866 2.955
H 1.848 -0.885 3.348
H 2.177 -0.349 0.952
H 2.186 -2.077 1.184
H 0.701 -3.973 -0.249
H -0.648 -4.404 0.812
H 0.843 -3.753 1.508
H 1.705 -2.292 -1.219
H 0.112 -1.861 -1.813
H 2.496 -0.027 -1.300
H 1.832 -0.450 -2.854
H 1.344 1.870 -1.870
H -0.522 -0.883 -3.596
H -1.724 -0.465 -2.371
H -1.880 0.153 -4.011
H -1.940 2.534 -3.442
H -2.029 2.021 -1.760
H -0.816 3.207 -2.258
H -0.277 1.686 -4.989
H 0.914 2.536 -4.001
H 1.158 0.839 -4.421
H 1.009 1.401 0.334
H -0.538 1.980 -0.205
H -1.384 -0.359 -0.333
H -1.657 -0.710 1.999
H -1.631 1.027 1.719

Rotational constants (GHz): 0.611, 0.283, 0.226

**CC[C@H]1CC[C@]2(Oc3ccc4ccccc4c3)CCC[C@H]2C1, C21H26O**

48
CC[C@H]1CC[C@]2(Oc3ccc4ccccc4c3)CCC[C@H]2C1
C 4.523 -2.272 1.903
C 3.013 -2.330 1.709
C 2.530 -1.747 0.384
C 1.026 -1.979 0.222
C 0.457 -1.384 -1.066
C 0.774 0.102 -1.140
O 0.263 0.803 0.014
C -1.061 0.870 0.302
C -1.324 1.485 1.556
C -2.604 1.641 2.004
C -3.706 1.197 1.229
C -5.043 1.346 1.664
C -6.087 0.911 0.887
C -5.830 0.304 -0.361
C -4.540 0.145 -0.804
C -3.445 0.586 -0.022
C -2.107 0.430 -0.473
C 0.444 0.879 -2.414
C 1.381 2.110 -2.375
C 2.475 1.785 -1.332
C 2.290 0.298 -1.043
C 2.871 -0.261 0.241
H 4.883 -1.245 1.945
H 5.038 -2.773 1.082
H 4.817 -2.762 2.830
H 2.515 -1.797 2.525
H 2.682 -3.369 1.773
H 3.040 -2.283 -0.429
H 0.822 -3.051 0.249
H 0.506 -1.538 1.077
H -0.611 -1.586 -1.129
H 0.925 -1.859 -1.933
H -0.477 1.819 2.139
H -2.790 2.109 2.962
H -5.228 1.812 2.624
H -7.105 1.030 1.227
H -6.655 -0.038 -0.970
H -4.345 -0.323 -1.760
H -1.948 -0.036 -1.433
H -0.602 1.162 -2.488
H 0.676 0.241 -3.269
H 1.809 2.296 -3.359
H 0.829 3.004 -2.092
H 2.314 2.355 -0.418
H 3.478 2.010 -1.692
H 2.706 -0.269 -1.885
H 2.465 0.290 1.095
H 3.953 -0.117 0.246

Rotational constants (GHz): 0.539, 0.154, 0.140

**CC[C@H]1CC[C@]2(Oc3ccc4ccccc4c3)CCC[C@@H]2C1, C21H26O**

48
CC[C@H]1CC[C@]2(Oc3ccc4ccccc4c3)CCC[C@@H]2C1
C 1.669 -0.928 5.135
C 0.828 -0.107 4.166
C 0.433 -0.850 2.893
C -0.487 0.009 2.030
C -0.923 -0.727 0.771
C 0.264 -1.151 -0.092
O 0.981 -0.002 -0.575
C 0.400 0.943 -1.358
C 1.146 2.148 -1.439
C 0.711 3.187 -2.212
C -0.500 3.092 -2.945
C -0.983 4.155 -3.743
C -2.160 4.032 -4.437
C -2.903 2.834 -4.358
C -2.456 1.788 -3.591
C -1.244 1.889 -2.863
C -0.772 0.816 -2.063
C -0.136 -2.157 -1.190
C 0.198 -3.560 -0.627
C 0.714 -3.328 0.801
C 1.297 -1.921 0.741
C 1.651 -1.265 2.070
H 1.173 -1.870 5.376
H 1.829 -0.388 6.067
H 2.648 -1.163 4.720
H -0.085 0.220 4.670
H 1.368 0.803 3.886
H -0.120 -1.750 3.189
H -1.365 0.309 2.606
H 0.041 0.926 1.752
H -1.473 -1.631 1.045
H -1.606 -0.115 0.183
H 2.065 2.211 -0.873
H 1.287 4.101 -2.267
H -0.407 5.070 -3.796
H -2.522 4.850 -5.043
H -3.830 2.744 -4.907
H -3.026 0.870 -3.530
H -1.352 -0.092 -2.033
H 0.435 -1.946 -2.093
H -1.193 -2.073 -1.443
H 0.979 -4.023 -1.228
H -0.662 -4.226 -0.654
H -0.101 -3.378 1.524
H 1.458 -4.065 1.102
H 2.201 -1.965 0.124
H 2.245 -0.368 1.870
H 2.287 -1.947 2.639

Rotational constants (GHz): 0.578, 0.147, 0.131

**CC[C@H]1CC[C@@]2(Oc3ccc4ccccc4c3)CCC[C@@H]2C1, C21H26O**

48
CC[C@H]1CC[C@@]2(Oc3ccc4ccccc4c3)CCC[C@@H]2C1
C -0.300 -4.619 -2.839
C 0.420 -3.304 -2.573
C 0.416 -2.881 -1.101
C 1.275 -1.629 -0.880
C 0.633 -0.345 -1.413
C -0.743 -0.152 -0.790
O -0.664 -0.120 0.652
C 0.010 0.846 1.324
C 0.046 0.624 2.728
C 0.683 1.499 3.559
C 1.329 2.653 3.046
C 2.003 3.575 3.879
C 2.616 4.682 3.348
C 2.577 4.910 1.956
C 1.928 4.030 1.126
C 1.289 2.878 1.648
C 0.619 1.960 0.797
C -1.645 0.979 -1.284
C -3.072 0.540 -0.881
C -2.989 -0.976 -0.583
C -1.607 -1.384 -1.083
C -0.994 -2.659 -0.534
H 0.077 -5.405 -2.182
H -1.373 -4.534 -2.673
H -0.152 -4.945 -3.867
H -0.015 -2.521 -3.198
H 1.462 -3.396 -2.890
H 0.876 -3.700 -0.539
H 2.250 -1.769 -1.351
H 1.456 -1.504 0.190
H 1.295 0.498 -1.226
H 0.495 -0.405 -2.495
H -0.447 -0.260 3.109
H 0.705 1.316 4.625
H 2.028 3.392 4.946
H 3.131 5.381 3.992
H 3.061 5.784 1.543
H 1.899 4.204 0.058
H 0.607 2.169 -0.260
H -1.383 1.949 -0.873
H -1.547 1.042 -2.370
H -3.780 0.754 -1.681
H -3.407 1.087 -0.002
H -3.060 -1.161 0.488
H -3.782 -1.542 -1.071
H -1.651 -1.449 -2.176
H -0.935 -2.576 0.553
H -1.638 -3.513 -0.752

Rotational constants (GHz): 0.640, 0.146, 0.139

**CC[C@H]1CC[C@]23[C@H]1C[C@H]([Si](C)(C)C)CC[C@@]2(OC#N)CCN3C, C19H34N2OSi**

57
CC[C@H]1CC[C@]23[C@H]1C[C@H]([Si](C)(C)C)CC[C@@]2(OC#N)CCN3C
C -1.699 -1.018 3.249
C -2.542 -0.473 2.103
C -2.124 -1.017 0.745
C -2.916 -0.474 -0.439
C -2.172 -1.050 -1.641
C -0.679 -1.195 -1.197
C -0.659 -0.788 0.301
C -0.191 0.646 0.586
C 1.332 0.835 0.616
Si 1.779 2.342 1.662
C 0.880 3.846 1.008
C 1.266 2.031 3.436
C 3.625 2.640 1.605
C 1.958 0.923 -0.773
C 1.701 -0.260 -1.701
C 0.269 -0.474 -2.182
O -0.332 0.838 -2.514
C 0.272 1.470 -3.456
N 0.798 2.066 -4.303
C 0.226 -1.395 -3.412
C -0.095 -2.777 -2.830
N -0.137 -2.555 -1.390
C -0.745 -3.654 -0.677
H -2.061 -0.664 4.213
H -1.726 -2.108 3.261
H -0.655 -0.716 3.156
H -3.588 -0.746 2.264
H -2.517 0.619 2.100
H -2.289 -2.099 0.773
H -2.873 0.617 -0.443
H -3.967 -0.764 -0.413
H -2.567 -2.041 -1.873
H -2.285 -0.442 -2.535
H 0.019 -1.461 0.833
H -0.631 1.348 -0.127
H -0.590 0.925 1.562
H 1.765 -0.035 1.132
H 1.137 4.733 1.590
H 1.140 4.047 -0.033
H -0.202 3.716 1.062
H 1.562 2.867 4.072
H 1.740 1.130 3.832
H 0.186 1.910 3.535
H 4.181 1.749 1.903
H 3.903 3.447 2.284
H 3.955 2.922 0.604
H 3.042 1.012 -0.673
H 1.630 1.843 -1.266
H 2.325 -0.131 -2.589
H 2.008 -1.196 -1.230
H -0.560 -1.061 -4.087
H 1.167 -1.372 -3.956
H -1.056 -3.145 -3.216
H 0.661 -3.525 -3.064
H -0.659 -3.511 0.398
H -0.205 -4.564 -0.936
H -1.804 -3.811 -0.929

Rotational constants (GHz): 0.302, 0.215, 0.157

**CC[C@H]1CC[C@H]2[C@H](C1)N[C@H]2C(F)(F)F, C10H16F3N**

30
CC[C@H]1CC[C@H]2[C@H](C1)N[C@H]2C(F)(F)F
C -2.952 2.399 0.185
C -2.551 1.180 -0.635
C -1.363 0.405 -0.067
C -1.182 -0.902 -0.875
C 0.035 -1.773 -0.503
C 1.186 -0.803 -0.537
C 0.992 0.329 0.455
C -0.087 1.276 0.006
N 2.462 0.564 0.401
C 2.652 -0.838 -0.048
C 2.978 -1.838 1.034
F 2.112 -1.839 2.057
F 4.188 -1.594 1.559
F 3.001 -3.079 0.535
H -3.849 2.862 -0.222
H -2.168 3.154 0.195
H -3.160 2.119 1.218
H -3.404 0.502 -0.710
H -2.310 1.486 -1.658
H -1.612 0.122 0.963
H -2.100 -1.485 -0.782
H -1.093 -0.634 -1.933
H 0.135 -2.595 -1.214
H -0.084 -2.204 0.493
H 1.236 -0.356 -1.533
H 0.702 -0.083 1.427
H 0.154 1.689 -0.978
H -0.240 2.107 0.695
H 2.902 0.794 1.284
H 3.420 -0.966 -0.811

Rotational constants (GHz): 1.663, 0.347, 0.321